## Dissociation curves of NC(N)=O and NC(N)=O, H···O (computed, gas phase, molecules kept rigid in the shapes that they have in contact, zero with the same shapes far apart, from a machine-learned potential, ±0.1 kcal/mol)

distance (Å): interaction energy (kcal/mol)
1.44: -5.0
1.64: -14.0
1.84: -16.0
2.04: -15.0
2.24: -13.0
2.54: -9.8
2.84: -7.3
3.34: -4.5
3.84: -2.9
4.84: -1.4
5.84: -0.7
7.84: -0.3